**Bond dissociation enthalpies, computed (isolated molecules, 298.15 K, some bonds left out, ±2 kJ/mol)**

COCC(OC)(OC)c1ccc(Cl)cc1:

bond: radicals formed; bond dissociation enthalpy (kJ/mol)
C-C: [CH2]OC + CO[C](OC)c1ccc(Cl)cc1; 314.0
C-O: COC[C](OC)c1ccc(Cl)cc1 + C[O] (methoxy radical); 329.9
C-O: COCC([O])(OC)c1ccc(Cl)cc1 + [CH3] (methyl radical); 346.0
C-O: [CH3] (methyl radical) + COC(C[O])(OC)c1ccc(Cl)cc1; 350.6
C-O: C[O] (methoxy radical) + [CH2]C(OC)(OC)c1ccc(Cl)cc1; 358.2
C-H: CO[CH]C(OC)(OC)c1ccc(Cl)cc1 + [H] (hydrogen atom); 398.5
C-H: [CH2]OCC(OC)(OC)c1ccc(Cl)cc1 + [H] (hydrogen atom); 403.7
C-Cl: COCC(OC)(OC)c1cc[c]cc1 + [Cl] (chlorine atom); 407.3
C-H: [CH2]OC(COC)(OC)c1ccc(Cl)cc1 + [H] (hydrogen atom); 409.7
C-C: COC[C](OC)OC + Clc1cc[c]cc1; 421.3
C-H: COCC(OC)(OC)c1[c]cc(Cl)cc1 + [H] (hydrogen atom); 476.7
C-H: COCC(OC)(OC)c1c[c]c(Cl)cc1 + [H] (hydrogen atom); 478.0

COCCC(OC)OC:

C-O: COCCC([O])OC + [CH3] (methyl radical); 341.7
C-O: [CH3] (methyl radical) + COC(CC[O])OC; 351.5
C-O: C[O] (methoxy radical) + [CH2]CC(OC)OC; 358.6
C-C: [CH2]OC + [CH2]C(OC)OC; 367.8
C-O: CO[CH]CCOC + C[O] (methoxy radical); 372.0
C-C: [CH2]COC + CO[CH]OC; 375.1
C-H: CO[CH]CC(OC)OC + [H] (hydrogen atom); 398.7
C-H: [CH2]OCCC(OC)OC + [H] (hydrogen atom); 402.2
C-H: COCC[C](OC)OC + [H] (hydrogen atom); 404.4
C-H: [CH2]OC(CCOC)OC + [H] (hydrogen atom); 408.5
C-H: COC[CH]C(OC)OC + [H] (hydrogen atom); 423.8

COc1ccc(C(C)(OC)OC)cc1:

C-O: [CH3] (methyl radical) + COC(C)(OC)c1ccc([O])cc1; 269.6
C-C: CO[C](OC)c1ccc(OC)cc1 + [CH3] (methyl radical); 337.9
C-O: CO[C](C)c1ccc(OC)cc1 + C[O] (methoxy radical); 339.0
C-O: COc1ccc(C(C)([O])OC)cc1 + [CH3] (methyl radical); 350.0
C-H: [CH2]OC(C)(OC)c1ccc(OC)cc1 + [H] (hydrogen atom); 402.6
C-H: [CH2]Oc1ccc(C(C)(OC)OC)cc1 + [H] (hydrogen atom); 407.9
C-C: COc1cc[c]cc1 + CO[C](C)OC; 423.7
C-O: C[O] (methoxy radical) + COC(C)(OC)c1cc[c]cc1; 426.5
C-H: [CH2]C(OC)(OC)c1ccc(OC)cc1 + [H] (hydrogen atom); 430.0
C-H: COc1[c]cc(C(C)(OC)OC)cc1 + [H] (hydrogen atom); 470.1
C-H: COc1c[c]c(C(C)(OC)OC)cc1 + [H] (hydrogen atom); 472.1

COc1ccc(CC(OC)(OC)OC)cc1:

C-O: [CH3] (methyl radical) + COC(Cc1ccc([O])cc1)(OC)OC; 265.3
C-C: [CH2]c1ccc(OC)cc1 + CO[C](OC)OC; 312.8
C-O: COc1ccc(CC([O])(OC)OC)cc1 + [CH3] (methyl radical); 354.8
C-H: COc1ccc([CH]C(OC)(OC)OC)cc1 + [H] (hydrogen atom); 362.3
C-O: CO[C](Cc1ccc(OC)cc1)OC + C[O] (methoxy radical); 381.0
C-H: [CH2]OC(Cc1ccc(OC)cc1)(OC)OC + [H] (hydrogen atom); 402.0
C-H: [CH2]Oc1ccc(CC(OC)(OC)OC)cc1 + [H] (hydrogen atom); 407.2
C-O: C[O] (methoxy radical) + COC(Cc1cc[c]cc1)(OC)OC; 425.1
C-C: COc1cc[c]cc1 + [CH2]C(OC)(OC)OC; 437.1
C-H: COc1c[c]c(CC(OC)(OC)OC)cc1 + [H] (hydrogen atom); 468.4
C-H: COc1[c]cc(CC(OC)(OC)OC)cc1 + [H] (hydrogen atom); 469.6

COc1ccc(CC(OC)OC)cc1:

C-O: [CH3] (methyl radical) + COC(Cc1ccc([O])cc1)OC; 266.4
C-C: [CH2]c1ccc(OC)cc1 + CO[CH]OC; 319.7
C-O: COc1ccc(CC([O])OC)cc1 + [CH3] (methyl radical); 345.2
C-H: COc1ccc([CH]C(OC)OC)cc1 + [H] (hydrogen atom); 368.6
C-O: CO[CH]Cc1ccc(OC)cc1 + C[O] (methoxy radical); 372.5
C-H: [CH2]OC(Cc1ccc(OC)cc1)OC + [H] (hydrogen atom); 401.9
C-H: CO[C](Cc1ccc(OC)cc1)OC + [H] (hydrogen atom); 402.8
C-H: [CH2]Oc1ccc(CC(OC)OC)cc1 + [H] (hydrogen atom); 407.5
C-O: C[O] (methoxy radical) + COC(Cc1cc[c]cc1)OC; 425.3
C-C: COc1cc[c]cc1 + [CH2]C(OC)OC; 438.1
C-H: COc1c[c]c(CC(OC)OC)cc1 + [H] (hydrogen atom); 469.7
C-H: COc1[c]cc(CC(OC)OC)cc1 + [H] (hydrogen atom); 470.1

C#CC(=C)C (isopropenylacetylene):

C-H: C#CC([CH2])=C + [H] (hydrogen atom); 373.5
C-C: C#C[C]=C + [CH3] (methyl radical); 386.5
C-H: [CH]=C(C)C#C + [H] (hydrogen atom); 473.0
C-H: [C]#CC(=C)C + [H] (hydrogen atom); 547.7
C-C: [C]#C + C=[C]C; 565.6

C#CC(C)=C[SiH3]:

C-H: C#CC([CH2])=C[SiH3] + [H] (hydrogen atom); 370.1
Si-H: C#CC(C)=C[SiH2] + [H] (hydrogen atom); 373.5
C-C: C#C[C]=C[SiH3] + [CH3] (methyl radical); 376.5
C-Si: [CH]=C(C)C#C + [SiH3]; 415.0
C-H: [C]#CC(C)=C[SiH3] + [H] (hydrogen atom); 548.4
C-C: [C]#C + C[C]=C[SiH3]; 557.8

C#CC(C)=Cc1ccc(C)cc1:

C-H: C#CC([CH2])=Cc1ccc(C)cc1 + [H] (hydrogen atom); 358.5
C-H: C#CC(C)=Cc1ccc([CH2])cc1 + [H] (hydrogen atom); 366.9
C-C: C#C[C]=Cc1ccc(C)cc1 + [CH3] (methyl radical); 380.1
C-C: C#CC(C)=Cc1cc[c]cc1 + [CH3] (methyl radical); 432.9
C-H: C#CC(C)=[C]c1ccc(C)cc1 + [H] (hydrogen atom); 439.8
C-H: C#CC(C)=Cc1[c]cc(C)cc1 + [H] (hydrogen atom); 465.1
C-H: C#CC(C)=Cc1c[c]c(C)cc1 + [H] (hydrogen atom); 470.2
C-C: [CH]=C(C)C#C + Cc1cc[c]cc1; 494.8
C-H: [C]#CC(C)=Cc1ccc(C)cc1 + [H] (hydrogen atom); 527.6
C-C: [C]#C + C[C]=Cc1ccc(C)cc1; 565.0